# Calculated conformers (isolated molecules, atoms numbered as in the SMILES, hydrogens last, ±0.1 kcal/mol)

## CC(C)(C)COC(=O)[C@@H](N)C(N)=O

conformer	shape	ΔE (kcal/mol)
1	C1-C2-C5-O6 -175°; C2-C5-O6-C7 -101°; C5-O6-C7-O8 -5°; O6-C7-C9-N10 149°; C7-C9-N10-H26 -82°	0.00
2	C1-C2-C5-O6 -178°; C2-C5-O6-C7 -164°; C5-O6-C7-O8 -7°; O6-C7-C9-N10 151°; C7-C9-N10-H26 -84°	0.55
3	C1-C2-C5-O6 61°; C2-C5-O6-C7 -175°; C5-O6-C7-O8 -1°; O6-C7-C9-N10 -15°; C7-C9-N10-H26 40°; hydrogen bond N12-H···O8 2.11 Å	1.35
4	C1-C2-C5-O6 -65°; C2-C5-O6-C7 102°; C5-O6-C7-O8 4°; O6-C7-C9-N10 -60°; C7-C9-N10-H26 44°	1.38
5	C1-C2-C5-O6 60°; C2-C5-O6-C7 110°; C5-O6-C7-O8 -6°; O6-C7-C9-N10 148°; C7-C9-N10-H26 34°	1.47

## O=C(O)[C@@H]1CCC=C1C1CC1

conformer	shape	ΔE (kcal/mol)
1	O1-C2-O3-H12 2°; O1-C2-C4-C5 32°; C7-C8-C9-C10 -12°	0.00
2	O1-C2-O3-H12 0°; O1-C2-C4-C5 -133°; C7-C8-C9-C10 -84°	0.34
3	O1-C2-O3-H12 -1°; O1-C2-C4-C5 -153°; C7-C8-C9-C10 90°	0.54
4	O1-C2-O3-H12 -1°; O1-C2-C4-C5 103°; C7-C8-C9-C10 98°	0.97

## CC(C)(C)c1ccccc1CS(C)(=O)=O

conformer	shape	ΔE (kcal/mol)
1	C1-C2-C5-C6 117°; C9-C10-C11-S12 62°; C10-C11-S12-C13 43°	0.00
2	C1-C2-C5-C6 53°; C9-C10-C11-S12 93°; C10-C11-S12-C13 -63°	1.11
3	C1-C2-C5-C6 -2°; C9-C10-C11-S12 69°; C10-C11-S12-C13 174°	1.26
4	C1-C2-C5-C6 173°; C9-C10-C11-S12 85°; C10-C11-S12-C13 176°	2.09

## O=[N+]([O-])[C@@H]1C[C@@H](S)CO1

conformer	shape	ΔE (kcal/mol)
1	O1-N2-C4-C5 -87°; C5-C6-S7-H14 -175°	0.00
2	O1-N2-C4-C5 90°; C5-C6-S7-H14 -77°	0.03
3	O1-N2-C4-C5 89°; C5-C6-S7-H14 66°	0.40
4	O1-N2-C4-C5 85°; C5-C6-S7-H14 -68°	1.01
5	O1-N2-C4-C5 90°; C5-C6-S7-H14 176°	1.03